Geometry, computed (isolated molecules, Å, at the energy minimum)

26
C11H14S
C -0.2933 -2.1669 4.4212
H 0.2985 -1.1549 -3.3982
H 1.6314 -0.2560 -4.1360
H -0.0064 0.3965 -4.1814
H -3.1650 -0.0466 1.9744
H -1.1045 1.3030 -1.9523
C -0.3252 0.7061 -1.4819
H 2.5032 1.8467 -3.0654
C 0.9528 0.5688 -2.2482
H -2.6338 0.7609 -0.1635
H 0.8911 2.5614 -3.0896
H 1.7835 2.4601 -1.5711
C 0.1102 -0.5393 2.8223
H 1.6667 -1.2929 4.2015
C -0.5676 0.1541 -0.2836
C 0.6420 -1.3387 3.8674
S -1.8193 -1.9739 3.6759
C -2.1407 -0.1539 1.6386
H 0.2046 -0.4423 0.1879
H -0.1653 -2.8725 5.2240
H 1.6474 -0.0239 -1.6469
C -1.2241 -0.7727 2.5881
C 1.5729 1.9412 -2.5050
C 0.7055 -0.1595 -3.5688
H 0.6750 0.2104 2.2905
C -1.8394 0.2847 0.4001
SMILES: CC(C)/C=C/C=C\c1cccs1